# Conformers, calculated (isolated molecules, atoms numbered as in the SMILES, hydrogens last, ±0.4 kJ/mol)

## NC(=O)[C@@H]1CCC=C[C@@H]1F

| conformer | shape | energy above the lowest (kJ/mol) |
| --- | --- | --- |
| 1 | H11-N1-C2-O3 5°; N1-C2-C4-C5 162° | 0.0 |
| 2 | H11-N1-C2-O3 7°; N1-C2-C4-C5 113° | 0.1 |
| 3 | H11-N1-C2-O3 -161°; N1-C2-C4-C5 21° | 3.3 |

## NC(=O)[C@@H]1CCC=C[C@H]1F

| conformer | shape | energy above the lowest (kJ/mol) |
| --- | --- | --- |
| 1 | H11-N1-C2-O3 8°; N1-C2-C4-C5 -179° | 0.0 |
| 2 | H11-N1-C2-O3 9°; N1-C2-C4-C5 -59° | 10.3 |
| 3 | H11-N1-C2-O3 164°; N1-C2-C4-C5 103° | 11.4 |